**Tautomers (calculated, isolated molecules, 298.15 K, machine-learned potential, ±0.02 eV)**

tautomer A	tautomer B	ΔH (A to B) (eV)	ΔG (A to B) (eV)	B at equilibrium (%)
CC(=O)OC1CCC(=O)O1	CC(=O)OC1CC=C(O)O1	1.035	1.022	<1
CC(=O)OC1CCC(=O)O1	C=C(O)OC1CCC(=O)O1	1.094	1.124	<1
CC(=O)OC1CCC(=O)O1	C=C(O)OC1CC=C(O)O1	2.122	2.141	<1
C=CCOC(=O)Cc1ccc(F)cc1	C=CCOC(O)=Cc1ccc(F)cc1	0.951	0.954	<1
CN(C)CC(=O)N(C)Cc1ccccc1	CN(C)C=C(O)N(C)Cc1ccccc1	0.805	0.832	<1
CN(C)C(N)NC(=O)c1ccccc1	CN(C)C(N)N=C(O)c1ccccc1	0.364	0.381	<1